Calculated positions (Å), relaxed positions (Å), forces (eV/Å, ±0.009) and work on the way back, half of force times distance (eV), distorted molecules. Atoms in the order of the SMILES, hydrogens last

## COC/C(=C\c1ccc(C#N)cc1)C1CC1

atom,x (Å),y (Å),z (Å),x0 (Å),y0 (Å),z0 (Å),Fx (eV/Å),Fy (eV/Å),Fz (eV/Å),work (eV)
C1,-1.172,-0.821,-3.095,-1.172,-0.821,-3.095,0.003,-0.021,-0.016,0.000
O2,-0.176,-0.806,-2.096,-0.176,-0.806,-2.096,-0.004,-0.002,-0.007,0.000
C3,-0.686,-1.291,-0.865,-0.686,-1.291,-0.865,0.035,-0.009,0.004,0.000
C4,0.419,-1.327,0.152,0.419,-1.327,0.152,-0.030,-0.013,-0.011,0.000
C5,0.642,-0.335,1.027,0.642,-0.335,1.027,0.006,0.014,0.015,0.000
C6,-0.058,0.955,1.109,-0.058,0.955,1.109,0.006,-0.006,-0.028,0.000
C7,-0.473,1.658,-0.029,-0.473,1.658,-0.029,0.016,-0.042,-0.014,0.000
C8,-1.127,2.875,0.091,-1.127,2.875,0.091,-0.019,0.058,0.040,0.000
C9,-1.370,3.415,1.354,-1.370,3.415,1.354,0.058,-0.126,0.008,0.000
C10,-2.045,4.674,1.480,-2.045,4.674,1.480,6.770,-12.575,-1.299,0.000
N11,-2.548,5.607,1.577,-2.592,5.689,1.585,-6.816,12.658,1.310,0.674
C12,-0.943,2.735,2.497,-0.943,2.735,2.497,-0.040,0.083,-0.043,0.000
C13,-0.286,1.524,2.367,-0.286,1.524,2.367,0.022,-0.052,0.037,0.000
C14,1.241,-2.564,0.138,1.241,-2.564,0.138,0.016,0.003,-0.007,0.000
C15,2.670,-2.574,0.591,2.670,-2.574,0.591,-0.007,0.019,-0.027,0.000
C16,2.354,-2.687,-0.875,2.354,-2.687,-0.875,-0.007,0.014,0.035,0.000
H17,-1.529,-1.839,-3.281,-1.529,-1.839,-3.281,0.007,0.021,0.009,0.000
H18,-0.727,-0.426,-4.003,-0.727,-0.426,-4.003,-0.001,-0.004,0.001,0.000
H19,-2.026,-0.199,-2.809,-2.026,-0.199,-2.809,-0.006,0.006,0.003,0.000
H20,-1.512,-0.655,-0.528,-1.512,-0.655,-0.528,-0.016,0.009,0.008,0.000
H21,-1.078,-2.305,-1.010,-1.078,-2.305,-1.010,-0.002,-0.001,0.002,0.000
H22,1.404,-0.494,1.782,1.404,-0.494,1.782,-0.002,0.001,-0.004,0.000
H23,-0.253,1.257,-1.009,-0.253,1.257,-1.009,-0.001,0.007,0.015,0.000
H24,-1.439,3.417,-0.790,-1.439,3.417,-0.790,0.004,-0.008,0.009,0.000
H25,-1.126,3.162,3.473,-1.126,3.162,3.473,0.009,-0.011,-0.014,0.000
H26,0.048,1.000,3.253,0.048,1.000,3.253,-0.007,0.011,-0.023,0.000
H27,0.680,-3.475,0.311,0.680,-3.475,0.311,-0.001,0.004,-0.002,0.000
H28,3.027,-3.454,1.102,3.027,-3.454,1.102,0.006,-0.016,0.013,0.000
H29,3.101,-1.645,0.931,3.101,-1.645,0.931,-0.001,-0.006,0.004,0.000
H30,2.539,-1.822,-1.492,2.539,-1.822,-1.492,0.002,0.001,-0.006,0.000
H31,2.493,-3.641,-1.359,2.493,-3.641,-1.359,0.002,-0.014,-0.010,0.000

Sum of the work: 0.674 eV. Energy above the relaxed shape: 0.608 eV

## COC[C@@H](N)Cc1ccc(C)cc1

atom,x (Å),y (Å),z (Å),x0 (Å),y0 (Å),z0 (Å),Fx (eV/Å),Fy (eV/Å),Fz (eV/Å),work (eV)
C1,3.282,-3.573,1.756,3.282,-3.573,1.756,2.181,0.766,-2.220,0.000
O2,2.411,-2.466,1.720,2.411,-2.466,1.720,0.592,-0.472,-0.110,0.000
C3,1.821,-2.308,0.448,1.821,-2.308,0.448,-0.147,0.049,-0.115,0.000
C4,0.948,-1.075,0.481,0.948,-1.075,0.481,0.005,0.009,0.015,0.000
N5,1.798,0.080,0.747,1.798,0.080,0.747,-0.003,-0.012,0.011,0.000
C6,0.235,-0.893,-0.858,0.235,-0.893,-0.858,0.022,-0.041,0.020,0.000
C7,-0.686,0.296,-0.849,-0.686,0.296,-0.849,0.014,0.024,-0.024,0.000
C8,-0.282,1.527,-1.367,-0.282,1.527,-1.367,-0.019,-0.013,0.019,0.000
C9,-1.122,2.634,-1.310,-1.122,2.634,-1.310,0.012,0.024,-0.018,0.000
C10,-2.389,2.548,-0.735,-2.389,2.548,-0.735,-0.018,-0.031,0.020,0.000
C11,-3.284,3.752,-0.658,-3.284,3.752,-0.658,-0.037,0.013,-0.003,0.000
C12,-2.793,1.316,-0.223,-2.793,1.316,-0.223,0.014,0.011,-0.018,0.000
C13,-1.954,0.208,-0.279,-1.954,0.208,-0.279,-0.028,0.008,0.016,0.000
H14,4.332,-3.430,0.806,4.089,-3.463,1.026,-3.121,-0.480,2.825,0.698
H15,2.745,-4.503,1.547,2.745,-4.503,1.547,0.217,0.066,-0.292,0.000
H16,3.706,-3.622,2.754,3.706,-3.622,2.754,0.231,0.091,-0.172,0.000
H17,2.599,-2.185,-0.316,2.599,-2.185,-0.316,0.032,-0.018,0.055,0.000
H18,1.219,-3.191,0.199,1.219,-3.191,0.199,0.017,0.000,0.002,0.000
H19,0.189,-1.229,1.260,0.189,-1.229,1.260,-0.019,0.008,-0.002,0.000
H20,1.232,0.911,0.861,1.232,0.911,0.861,0.001,-0.008,-0.002,0.000
H21,2.294,-0.072,1.616,2.294,-0.072,1.616,0.007,0.017,-0.007,0.000
H22,0.990,-0.772,-1.636,0.990,-0.772,-1.636,-0.004,0.000,0.000,0.000
H23,-0.337,-1.798,-1.076,-0.337,-1.798,-1.076,0.001,0.008,-0.006,0.000
H24,0.698,1.615,-1.816,0.698,1.615,-1.816,0.013,0.003,-0.005,0.000
H25,-0.789,3.578,-1.724,-0.789,3.578,-1.724,0.000,-0.011,0.007,0.000
H26,-2.944,4.441,0.117,-2.944,4.441,0.117,0.004,-0.001,-0.002,0.000
H27,-4.307,3.465,-0.421,-4.307,3.465,-0.421,0.030,0.005,-0.010,0.000
H28,-3.293,4.298,-1.601,-3.293,4.298,-1.601,0.005,-0.007,0.010,0.000
H29,-3.777,1.221,0.217,-3.777,1.221,0.217,-0.004,-0.004,0.005,0.000
H30,-2.294,-0.740,0.121,-2.294,-0.740,0.121,0.002,-0.002,0.002,0.000

Sum of the work: 0.698 eV. Energy above the relaxed shape: 0.952 eV

## O=C(O)CC[C@@H](O)c1ccc([N+](=O)[O-])cc1

atom,x (Å),y (Å),z (Å),x0 (Å),y0 (Å),z0 (Å),Fx (eV/Å),Fy (eV/Å),Fz (eV/Å),work (eV)
O1,0.447,-0.960,3.824,0.346,-0.984,3.822,-0.718,2.122,1.974,0.009
C2,0.485,-1.774,2.949,0.425,-1.735,2.880,-5.128,6.004,-2.267,0.349
O3,1.264,-2.695,3.007,1.241,-2.801,2.881,4.138,-6.748,-0.733,0.356
C4,-0.369,-1.571,1.646,-0.355,-1.633,1.599,2.704,-6.518,0.254,0.215
C5,-1.293,-0.473,1.548,-1.349,-0.480,1.587,-2.209,1.455,0.876,0.074
C6,-0.634,0.799,1.119,-0.733,0.874,1.215,-5.481,4.103,5.812,0.704
O7,0.324,1.395,1.954,0.365,1.205,2.037,0.565,-3.151,3.904,0.473
C8,-0.293,0.741,-0.190,-0.280,0.889,-0.227,-1.240,3.659,-5.673,0.368
C9,-1.355,1.021,-1.268,-1.238,0.919,-1.243,14.646,-5.679,-1.130,1.132
C10,-0.721,0.650,-2.612,-0.863,0.896,-2.577,-25.298,1.167,3.345,1.998
C11,0.356,0.988,-2.822,0.490,0.844,-2.879,21.570,2.351,-2.770,1.355
N12,1.069,0.897,-4.113,0.899,0.814,-4.288,-8.847,-1.430,-5.533,1.295
O13,2.169,0.692,-4.382,2.094,0.735,-4.530,3.068,0.193,0.268,-0.131
O14,-0.049,0.679,-5.219,0.019,0.869,-5.134,4.066,1.156,3.578,0.400
C15,1.351,0.906,-1.841,1.465,0.823,-1.896,4.248,0.532,1.971,0.166
C16,1.063,0.927,-0.470,1.070,0.850,-0.564,-0.939,-1.120,-3.920,0.224
H17,1.634,-2.714,3.892,1.703,-2.795,3.728,0.384,0.053,0.235,-0.008
H18,0.466,-1.731,0.855,0.362,-1.560,0.778,-1.586,0.908,0.665,0.135
H19,-0.949,-2.610,1.519,-0.863,-2.589,1.467,1.134,2.033,0.377,0.060
H20,-1.990,-0.740,0.686,-2.143,-0.697,0.874,0.389,0.539,1.522,0.125
H21,-1.845,-0.193,2.538,-1.814,-0.394,2.570,0.759,-1.250,-1.716,0.110
H22,-1.623,1.670,1.336,-1.519,1.630,1.322,2.075,-2.266,-1.346,0.163
H23,0.276,0.842,2.901,0.245,0.780,2.894,0.322,2.011,-3.424,-0.055
H24,-2.238,1.208,-1.070,-2.289,0.969,-0.989,-8.526,1.369,1.615,0.119
H25,-1.606,1.052,-3.372,-1.589,0.924,-3.374,2.400,-2.072,1.011,0.152
H26,2.510,0.762,-2.085,2.506,0.791,-2.179,-2.846,0.827,0.062,0.015
H27,1.866,1.014,0.203,1.807,0.855,0.224,0.350,-0.247,1.042,0.020

Sum of the work: 9.823 eV. Energy above the relaxed shape: 10.648 eV

## O=C1CCC[C@@H]1[SiH3]

atom,x (Å),y (Å),z (Å),x0 (Å),y0 (Å),z0 (Å),Fx (eV/Å),Fy (eV/Å),Fz (eV/Å),work (eV)
O1,-2.133,-0.441,-1.280,-2.068,-0.430,-1.348,4.907,2.693,0.974,0.141
C2,-1.063,0.155,-0.718,-1.217,0.022,-0.620,-9.323,-6.916,0.651,1.210
C3,-0.860,1.523,-0.664,-0.767,1.475,-0.578,5.807,-4.809,8.215,0.739
C4,0.515,1.451,0.230,0.534,1.452,0.219,2.428,1.420,-1.465,0.032
C5,0.308,0.294,1.276,0.333,0.300,1.215,0.358,3.132,1.671,-0.037
C6,-0.515,-0.558,0.431,-0.421,-0.766,0.403,3.955,-3.343,-1.714,0.558
Si7,0.839,-1.856,-0.406,0.726,-1.968,-0.487,-5.151,-1.711,-1.437,0.445
H8,-1.367,2.019,-0.035,-1.542,2.026,-0.040,-4.874,3.541,3.609,0.430
H9,-0.681,1.754,-1.495,-0.699,1.891,-1.580,2.144,5.101,-11.799,0.832
H10,1.392,1.067,-0.511,1.372,1.224,-0.442,-1.841,1.031,1.677,0.157
H11,0.806,2.515,0.586,0.750,2.395,0.715,-0.345,-1.949,-0.344,0.104
H12,-0.391,0.611,2.168,-0.286,0.639,2.048,1.718,-0.157,-1.316,0.167
H13,1.310,-0.120,1.670,1.274,-0.056,1.635,-1.657,0.721,-0.441,0.061
H14,-1.011,-1.243,1.038,-1.107,-1.377,0.994,-1.982,-1.156,0.113,0.170
H15,1.508,-2.678,0.513,1.573,-2.639,0.520,1.056,-0.362,1.146,0.031
H16,1.478,-1.304,-1.502,1.600,-1.222,-1.416,1.551,1.127,-1.107,0.093
H17,-0.092,-2.996,-1.327,-0.054,-2.965,-1.239,1.248,1.638,1.564,0.118

Sum of the work: 5.250 eV. Energy above the relaxed shape: 5.342 eV